Electron affinities of radicals, calculated (gas phase, 298.15 K, ±0.5 kcal/mol)

radical	anion	electron affinity (kcal/mol)
CN(C)C(=O)[CH]N	CN(C)C(=O)[CH-]N	20.5
CN(C)C(=O)C[NH]	CN(C)C(=O)C[NH-]	26.3
CN(CBr)C(=O)C[O]	CN(CBr)C(=O)C[O-]	64.0
CN([CH]C#N)C(=O)CF	CN([CH-]C#N)C(=O)CF	47.3
CN(CC#N)C(=O)[CH]F	CN(CC#N)C(=O)[CH-]F	46.5
CN([CH]C#N)C(=O)CN	CN([CH-]C#N)C(=O)CN	44.6
CN(CC#N)C(=O)[CH]N	CN(CC#N)C(=O)[CH-]N	30.9
CN([CH]C#N)C(=O)CO	CN([CH-]C#N)C(=O)CO	47.6
CN(CC#N)C(=O)[CH]O	CN(CC#N)C(=O)[CH-]O	36.8
CN(CC#N)C(=O)C[O]	CN(CC#N)C(=O)C[O-]	68.8
CN([CH]C#N)C(=O)CS	CN([CH-]C#N)C(=O)CS	46.4
CN(CC#N)C(=O)[CH]S	CN(CC#N)C(=O)[CH-]S	44.4
CN(CC#N)C(=O)C[S]	CN(CC#N)C(=O)C[S-]	66.7